Vibrations, calculated (gas phase, harmonic)

CCN(C)[C@]1(C(C)=O)C[C@@H]1NC(=O)c1cnn[nH]1, C11H17N5O2:

Harmonic vibrations (cm^-1): 14, 37, 42, 58, 67, 79, 108, 132, 144, 165, 191, 205, 224, 241, 245, 257, 287, 317, 350, 388, 426, 441, 485, 507, 534, 562, 587, 635, 642, 671, 676, 739, 779, 803, 814, 854, 858, 889, 905, 937, 972, 993, 1016, 1045, 1046, 1058, 1065, 1085, 1090, 1092, 1120, 1136, 1142, 1165, 1175, 1219, 1229, 1249, 1260, 1281, 1312, 1325, 1366, 1374, 1395, 1403, 1414, 1422, 1454, 1461, 1475, 1479, 1494, 1495, 1502, 1512, 1522, 1528, 1555, 1611, 1726, 1752, 3020, 3021, 3043, 3048, 3082, 3096, 3120, 3121, 3122, 3128, 3150, 3166, 3220, 3248, 3267, 3587, 3641
Zero-point energy: 180.7 kcal/mol
Entropy at 298.15 K (vibrations below 60 cm^-1 counted as 60): 582.5 J/(mol K)
Rotational constants (GHz): 0.722, 0.228, 0.189

COC(=O)[C@]12CCS[C@H]1N(P(C)C)CNC2, C10H19N2O2PS:

Harmonic vibrations (cm^-1): 27, 40, 63, 92, 120, 144, 158, 168, 180, 187, 200, 224, 236, 244, 260, 288, 312, 332, 358, 363, 374, 412, 452, 529, 537, 598, 664, 689, 710, 713, 736, 771, 787, 822, 827, 860, 869, 887, 909, 925, 964, 970, 983, 986, 1008, 1051, 1061, 1111, 1144, 1158, 1168, 1185, 1192, 1200, 1222, 1232, 1269, 1284, 1308, 1318, 1320, 1330, 1352, 1374, 1383, 1404, 1421, 1460, 1462, 1473, 1475, 1477, 1484, 1492, 1496, 1497, 1503, 1508, 1512, 1778, 3014, 3023, 3028, 3045, 3059, 3068, 3070, 3099, 3108, 3110, 3115, 3117, 3121, 3124, 3127, 3128, 3151, 3183, 3520
Zero-point energy: 184.8 kcal/mol
Entropy at 298.15 K (vibrations below 60 cm^-1 counted as 60): 553.7 J/(mol K)
Rotational constants (GHz): 0.540, 0.414, 0.322

C/N=C(\CC(C)=O)Cc1ccc(OC)cc1, C13H17NO2:

Harmonic vibrations (cm^-1): 35, 44, 54, 67, 73, 94, 110, 148, 169, 182, 207, 254, 262, 272, 332, 354, 363, 385, 424, 444, 489, 504, 522, 553, 601, 633, 646, 729, 765, 814, 824, 840, 848, 867, 882, 937, 952, 987, 1002, 1027, 1032, 1060, 1082, 1098, 1126, 1142, 1160, 1183, 1196, 1205, 1213, 1217, 1229, 1269, 1285, 1319, 1335, 1338, 1361, 1393, 1428, 1453, 1466, 1471, 1475, 1480, 1482, 1500, 1506, 1517, 1525, 1554, 1627, 1663, 1717, 1772, 3018, 3021, 3031, 3034, 3050, 3089, 3100, 3104, 3105, 3105, 3137, 3160, 3162, 3169, 3179, 3206, 3219
Zero-point energy: 173.6 kcal/mol
Entropy at 298.15 K (vibrations below 60 cm^-1 counted as 60): 546.2 J/(mol K)
Rotational constants (GHz): 1.116, 0.306, 0.279